# Geometry (computed, gas phase, Å, at the energy minimum)

## CC(C)(C)Oc1csc(B(O)O)c1, C8H13BO3S

26
CC(C)(C)Oc1csc(B(O)O)c1 C8H13BO3S
C -1.085 -0.133 -2.359
O 2.657 -0.423 3.724
H -1.826 -1.322 0.797
H 4.775 -0.233 1.415
S 2.861 1.132 -0.071
H -3.215 1.312 -1.438
C 1.324 1.369 -0.768
H -1.206 0.828 -2.858
C -3.102 0.341 -0.960
H -1.622 -0.890 -2.929
H -3.482 0.408 0.058
O 4.472 -0.370 2.312
H -3.692 -0.392 -1.508
C 2.217 0.385 1.342
C 0.332 0.892 0.051
H 1.205 1.866 -1.715
O -1.002 1.012 -0.207
H -2.010 -2.170 -0.744
H 1.737 -0.182 3.829
H 0.204 -0.086 2.014
H -0.029 -0.398 -2.354
B 3.141 -0.146 2.483
C 0.847 0.338 1.255
C -1.454 -1.390 -0.225
C -1.642 -0.065 -0.946
H -0.405 -1.683 -0.199

Rotational constants (GHz): 1.445, 0.365, 0.319

## Cl[C@H]1CCOC1, C4H7ClO

13
Cl[C@H]1CCOC1 C4H7ClO
C -1.014 -0.217 -0.084
H -2.017 0.103 0.176
H -0.674 1.713 -0.963
O 1.058 0.597 -0.874
C -0.022 -0.172 1.065
H 2.094 0.358 0.878
H -0.560 0.379 -2.133
C 1.305 -0.143 0.322
H -0.123 -1.011 1.748
H 1.632 -1.153 0.066
Cl -1.165 -1.893 -0.706
C -0.343 0.681 -1.111
H -0.171 0.759 1.614

Rotational constants (GHz): 5.117, 2.292, 2.057

## C[S@](=O)CC(=O)C(=O)Cc1ccccc1, C11H12O3S

27
C[S@](=O)CC(=O)C(=O)Cc1ccccc1 C11H12O3S
H -2.656 -0.784 0.323
O 2.489 0.606 -0.136
H 0.821 2.015 -2.099
O 1.498 -0.403 2.843
S 1.959 1.985 -0.055
C -1.982 -1.040 -1.700
H -0.157 1.181 -0.865
H 1.963 2.019 2.291
C 0.500 -0.266 2.176
C 0.467 -1.724 -0.578
C 0.476 2.043 -1.068
C -0.416 -1.388 1.752
H -1.028 -1.353 -3.598
O -1.110 1.412 1.663
H 1.430 -1.960 -0.146
C -0.910 -1.366 -2.524
H -2.937 -0.772 -2.131
H -1.379 -1.235 2.241
C 0.068 1.151 1.778
H 0.747 3.173 1.633
H 1.156 -1.950 -2.593
H 0.022 -2.316 2.113
C 1.154 2.164 1.579
C -1.828 -1.056 -0.318
H -0.056 2.973 -0.874
C -0.605 -1.403 0.254
C 0.315 -1.707 -1.960

Rotational constants (GHz): 0.760, 0.496, 0.414

## O=C[C@H]1CC(=O)N(C(F)(F)F)C1, C6H6F3NO2

18
O=C[C@H]1CC(=O)N(C(F)(F)F)C1 C6H6F3NO2
C -1.355 1.915 0.053
C -0.801 -0.471 0.571
H 2.342 -0.501 -0.548
F -1.190 2.732 -0.971
F -1.229 2.636 1.173
C 0.303 -2.007 -1.092
N -0.451 0.832 0.007
H 0.609 -2.078 0.992
H 1.236 -2.465 -1.466
H -1.686 -0.871 0.088
H -0.964 -0.400 1.647
O 1.467 2.087 -0.306
C 0.437 -1.303 0.244
O -0.719 -2.087 -1.723
H 2.095 -0.213 1.169
F -2.602 1.447 0.028
C 0.922 1.041 -0.074
C 1.587 -0.294 0.208

Rotational constants (GHz): 1.491, 0.739, 0.606

## COCC[C@H](O)[C@H](O)C(=O)OC, C7H14O5

26
COCC[C@H](O)[C@H](O)C(=O)OC C7H14O5
C 0.249 0.207 -3.413
H 1.168 0.688 -3.736
H -2.144 -1.209 0.875
H -0.157 -0.417 -4.201
H -0.526 -2.289 -0.458
H -1.160 2.851 1.782
H -0.678 -0.445 2.764
H -1.910 0.701 2.234
H -0.468 0.970 -3.119
O 1.222 1.101 -1.141
H 1.491 0.249 1.243
O 0.042 1.174 1.792
C 1.206 -1.090 -0.112
C -1.229 -0.642 0.698
H 0.461 3.008 1.057
H -1.423 -0.001 -0.166
O 0.106 -2.527 1.449
C -0.144 -1.669 0.353
C -0.404 2.361 1.164
C 1.005 -0.079 -1.223
H -0.813 2.166 0.172
H 0.855 -2.143 1.921
H 1.785 -1.921 -0.516
C -0.984 0.199 1.941
O 0.510 -0.678 -2.317
O 1.940 -0.566 0.957

Rotational constants (GHz): 1.131, 0.776, 0.608

## COCC[C@H](O)[C@@H](O)C(=O)OC, C7H14O5

26
COCC[C@H](O)[C@@H](O)C(=O)OC C7H14O5
C -1.947 -3.127 0.947
H -0.971 0.642 0.497
H 2.755 -0.808 0.912
C -0.281 0.111 1.151
C -0.869 2.714 -2.268
H -1.228 -3.736 1.502
O -1.377 -1.903 0.550
H -1.229 1.863 -2.839
O 2.997 0.669 -0.592
H 2.967 0.553 -1.551
C 1.002 -0.205 0.412
C -0.955 -1.142 1.665
H -0.044 0.763 1.994
H -2.829 -2.967 1.577
H -1.695 3.286 -1.864
H 0.797 -0.916 -0.397
O -0.122 2.262 -1.127
H 1.753 1.816 0.549
H -0.259 -1.725 2.276
C 1.688 1.027 -0.201
H -1.821 -0.880 2.285
H -2.244 -3.655 0.046
C 0.949 1.531 -1.422
O 1.309 1.271 -2.545
O 1.896 -0.779 1.346
H -0.241 3.333 -2.902

Rotational constants (GHz): 1.198, 0.543, 0.432